**Reaction enthalpies from bond strengths, calculated (isolated molecules, 298.15 K, bond dissociation enthalpies in kcal/mol, ±0.5 kcal/mol)**

C=CCNC(=O)C(N)CC + BrBr -> C=CCNC(=O)C(N)C(C)Br + Br
Broken: C-H in C=CCNC(=O)C(N)CC 98.4, Br-Br in BrBr 46.0
Formed: C-Br in C=CCNC(=O)C(N)C(C)Br 71.5, H-Br in Br 87.2
ΔH = 144.4 - 158.7 = -14.3 kcal/mol